Computed reaction energies (isolated molecules, 298.15 K, machine-learned potential, ±0.7 kcal/mol):

| reaction | type | heat of reaction (kcal/mol) | Gibbs energy of reaction (kcal/mol) |
| --- | --- | --- | --- |
| CN(C)COCO + ClCl -> CN(C)C(Cl)OCO + Cl | chlorination of a saturated carbon | -35.3 | -35.5 |
| CC(=O)NC1CCCCC1NC(C)=O + O -> CC(=O)NC1CCCCC1N + CC(=O)O | hydrolysis of the C(=O)-N bond | 8.0 | 6.5 |
| CC(=O)CCCCC#N + ClCl -> CC(=O)CCCC(Cl)C#N + Cl | chlorination of a saturated carbon | -24.0 | -23.5 |
| C#CCOC(=O)CCCO + [H][H] -> C=CCOC(=O)CCCO | hydrogenation of the C#C bond to C=C | -43.0 | -34.3 |
| O=C(C[N+](=O)[O-])Nc1ccccc1 + 3 [H][H] -> NCC(=O)Nc1ccccc1 + 2 O | reduction of the nitro group with hydrogen | -108.8 | -105.5 |
| O=C(O)CC(=O)NCC(F)(F)F + ClCl -> O=C(O)C(Cl)C(=O)NCC(F)(F)F + Cl | chlorination of a saturated carbon | -21.2 | -20.5 |
| O=C1OCCC1C1CO1 + ClCl -> O=C1OC(Cl)CC1C1CO1 + Cl | chlorination of a saturated carbon | -31.0 | -30.5 |
| FC(F)(F)c1cccc2cc(C3CC3)[nH]c12 + C -> Cc1cccc2cc(C3CC3)[nH]c12 + FC(F)F | exchange of groups with methane | 6.3 | 4.1 |